# Electron affinities of radicals, calculated (gas phase, 298.15 K, from a machine-learned potential, ±2 kJ/mol)

radical: anion | electron affinity (kJ/mol)
- COCC=N[CH]S(C)(=O)=O: COCC=N[CH-]S(C)(=O)=O | 224
- [CH2]S(=O)(=O)CN=CCOC: [CH2-]S(=O)(=O)CN=CCOC | 236
- COC(=O)[CH]C(=O)Nc1cccc(Cl)c1: COC(=O)[CH-]C(=O)Nc1cccc(Cl)c1 | 303
- COC(=O)CC(=O)[N]c1cccc(Cl)c1: COC(=O)CC(=O)[N-]c1cccc(Cl)c1 | 310
- CC#CCC[O]: CC#CCC[O-] | 190
- [O]C(=O)N1CCC(F)CC1: O=C([O-])N1CCC(F)CC1 | 338